Bonds broken and formed, computed (isolated molecules, 298.15 K, bond dissociation enthalpies in kJ/mol, ±3 kJ/mol)

CC(=O)Nc1cccc(OC[N+](=O)[O-])c1 + water (O) → O=[N+]([O-])COO + acetamidobenzene (CC(=O)Nc1ccccc1): ΔH 257.9 kJ/mol
  broken: O-C in CC(=O)Nc1cccc(OC[N+](=O)[O-])c1 426.5, O-H in water (O) 496.4
  formed: O-O in O=[N+]([O-])COO 194.1, C-H in acetamidobenzene (CC(=O)Nc1ccccc1) 470.9

CC(=O)OCOc1cccc(C(=O)O)c1 + hydrogen chloride (Cl) → CC(=O)OCOc1cccc(Cl)c1 + formic acid (O=CO): ΔH 62.0 kJ/mol
  broken: C-C in CC(=O)OCOc1cccc(C(=O)O)c1 447.3, Cl-H in hydrogen chloride (Cl) 431.1
  formed: C-Cl in CC(=O)OCOc1cccc(Cl)c1 404.8, C-H in formic acid (O=CO) 411.6